## Bonds broken and formed, calculated (gas phase, 298.15 K, bond dissociation enthalpies in kcal/mol, ±0.6 kcal/mol)

COc1cc(S(C)(=O)=O)nc(OC(C)=O)n1 + C (methane) → CC(=O)Oc1nc(C)cc(S(C)(=O)=O)n1 + CO (methanol): ΔH 5.5 kcal/mol
  broken: C-O in COc1cc(S(C)(=O)=O)nc(OC(C)=O)n1 108.1, C-H in C (methane) 104.7
  formed: C-C in CC(=O)Oc1nc(C)cc(S(C)(=O)=O)n1 102.6, O-H in CO (methanol) 104.7